# Vibrations (calculated, isolated molecules, harmonic)

## CCCC[C@H](C)F, C6H13F

Frequencies (harmonic, cm-1): 68, 81, 123, 152, 230, 246, 287, 303, 425, 479, 500, 739, 792, 856, 912, 924, 946, 1026, 1050, 1089, 1093, 1162, 1167, 1202, 1254, 1278, 1323, 1338, 1352, 1382, 1402, 1417, 1419, 1431, 1477, 1494, 1496, 1506, 1507, 1508, 1518, 3017, 3023, 3028, 3035, 3044, 3048, 3054, 3068, 3088, 3109, 3115, 3129, 3137
Zero-point energy: 114.1 kcal/mol
Entropy at 298.15 K (vibrations below 60 cm^-1 counted as 60): 387.0 J/(mol K)
Rotational constants (GHz): 6.713, 1.013, 0.928

## CCCC[C@H](C)N=[N+]=[N-], C6H13N3

Frequencies (harmonic, cm-1): 41, 66, 73, 126, 151, 175, 244, 249, 276, 305, 416, 466, 492, 575, 647, 739, 788, 850, 913, 923, 950, 1020, 1050, 1078, 1092, 1142, 1162, 1199, 1253, 1280, 1296, 1320, 1336, 1345, 1360, 1395, 1414, 1418, 1422, 1482, 1496, 1501, 1504, 1506, 1508, 1518, 2171, 3010, 3015, 3024, 3030, 3035, 3038, 3054, 3067, 3087, 3109, 3116, 3116, 3125
Zero-point energy: 120.9 kcal/mol
Entropy at 298.15 K (vibrations below 60 cm^-1 counted as 60): 429.7 J/(mol K)
Rotational constants (GHz): 3.149, 0.680, 0.580

## CCCC[C@H](C)OC(C)=O, C8H16O2

Frequencies (harmonic, cm-1): 41, 50, 62, 68, 105, 142, 155, 203, 236, 246, 265, 302, 380, 456, 478, 501, 613, 645, 738, 786, 854, 911, 917, 942, 968, 1016, 1046, 1051, 1072, 1088, 1092, 1160, 1164, 1208, 1257, 1276, 1291, 1323, 1337, 1349, 1387, 1396, 1413, 1416, 1418, 1424, 1480, 1481, 1488, 1496, 1497, 1506, 1508, 1510, 1518, 1793, 3017, 3023, 3029, 3035, 3044, 3052, 3062, 3066, 3076, 3086, 3108, 3116, 3123, 3140, 3140, 3181
Zero-point energy: 145.6 kcal/mol
Entropy at 298.15 K (vibrations below 60 cm^-1 counted as 60): 470.8 J/(mol K)
Rotational constants (GHz): 1.996, 0.611, 0.513

## CCCC[C@H](C)P(C)(C)=O, C8H19OP

Frequencies (harmonic, cm-1): 31, 45, 78, 95, 129, 161, 184, 192, 211, 224, 234, 247, 272, 298, 332, 371, 384, 433, 477, 666, 738, 739, 748, 792, 834, 866, 903, 911, 914, 922, 950, 1014, 1044, 1051, 1087, 1109, 1141, 1192, 1228, 1245, 1269, 1307, 1313, 1322, 1334, 1339, 1353, 1379, 1410, 1414, 1418, 1456, 1462, 1470, 1475, 1489, 1495, 1505, 1508, 1508, 1516, 1518, 3005, 3012, 3019, 3029, 3034, 3038, 3045, 3046, 3048, 3068, 3085, 3107, 3112, 3114, 3119, 3138, 3139, 3141, 3144
Zero-point energy: 163.3 kcal/mol
Entropy at 298.15 K (vibrations below 60 cm^-1 counted as 60): 490.4 J/(mol K)
Rotational constants (GHz): 2.229, 0.477, 0.449

## CCCC[C@H](C)S, C6H14S

Frequencies (harmonic, cm-1): 62, 77, 120, 151, 190, 245, 250, 264, 299, 365, 428, 476, 639, 740, 796, 877, 911, 919, 934, 1014, 1051, 1072, 1092, 1133, 1149, 1187, 1244, 1276, 1302, 1324, 1337, 1339, 1380, 1410, 1416, 1418, 1483, 1496, 1499, 1502, 1507, 1508, 1519, 2688, 3004, 3014, 3025, 3030, 3034, 3038, 3052, 3055, 3082, 3102, 3108, 3114, 3131
Zero-point energy: 118.5 kcal/mol
Entropy at 298.15 K (vibrations below 60 cm^-1 counted as 60): 406.5 J/(mol K)
Rotational constants (GHz): 3.932, 0.894, 0.767